## Conformers, calculated (isolated molecules, atoms numbered as in the SMILES, hydrogens last, ±0.1 kcal/mol)

### CCCNC(=O)CN(C)C

conformer	shape	energy above the lowest (kcal/mol)
1	C1-C2-C3-N4 -64°; C2-C3-N4-C5 -88°; C3-N4-C5-O6 -5°; N4-C5-C7-N8 -30°; C5-C7-N8-C9 164°	0.00
2	C1-C2-C3-N4 65°; C2-C3-N4-C5 -102°; C3-N4-C5-O6 -1°; N4-C5-C7-N8 -24°; C5-C7-N8-C9 -77°	0.03
3	C1-C2-C3-N4 179°; C2-C3-N4-C5 -85°; C3-N4-C5-O6 -6°; N4-C5-C7-N8 -29°; C5-C7-N8-C9 163°	0.05
4	C1-C2-C3-N4 -63°; C2-C3-N4-C5 -81°; C3-N4-C5-O6 0°; N4-C5-C7-N8 25°; C5-C7-N8-C9 -162°	0.17
5	C1-C2-C3-N4 -65°; C2-C3-N4-C5 -167°; C3-N4-C5-O6 0°; N4-C5-C7-N8 -24°; C5-C7-N8-C9 -77°	1.14

### CCCNC(=O)COC(C)=O

conformer	shape	energy above the lowest (kcal/mol)
1	C1-C2-C3-N4 -178°; C2-C3-N4-C5 86°; C3-N4-C5-O6 3°; N4-C5-C7-O8 4°; C5-C7-O8-C9 -179°	0.00
2	C1-C2-C3-N4 -63°; C2-C3-N4-C5 -84°; C3-N4-C5-O6 -6°; N4-C5-C7-O8 -76°; C5-C7-O8-C9 88°; hydrogen bond N4-H···O11 2.06 Å	0.02
3	C1-C2-C3-N4 -62°; C2-C3-N4-C5 -85°; C3-N4-C5-O6 -3°; N4-C5-C7-O8 -6°; C5-C7-O8-C9 179°	0.05
4	C1-C2-C3-N4 62°; C2-C3-N4-C5 -102°; C3-N4-C5-O6 -2°; N4-C5-C7-O8 1°; C5-C7-O8-C9 -178°	0.05
5	C1-C2-C3-N4 -63°; C2-C3-N4-C5 -81°; C3-N4-C5-O6 0°; N4-C5-C7-O8 64°; C5-C7-O8-C9 -88°; hydrogen bond N4-H···O11 2.06 Å	0.21

### CCCNC(=O)Cc1ccc(Cl)cc1

conformer	shape	energy above the lowest (kcal/mol)
1	C1-C2-C3-N4 -62°; C2-C3-N4-C5 -82°; C3-N4-C5-O6 -4°; N4-C5-C7-C8 -14°; C5-C7-C8-C9 -84°	0.00
2	C1-C2-C3-N4 -63°; C2-C3-N4-C5 -81°; C3-N4-C5-O6 -3°; N4-C5-C7-C8 -2°; C5-C7-C8-C9 93°	0.06
3	C1-C2-C3-N4 179°; C2-C3-N4-C5 -82°; C3-N4-C5-O6 -3°; N4-C5-C7-C8 -8°; C5-C7-C8-C9 90°	0.15
4	C1-C2-C3-N4 -178°; C2-C3-N4-C5 82°; C3-N4-C5-O6 4°; N4-C5-C7-C8 -2°; C5-C7-C8-C9 87°	0.17
5	C1-C2-C3-N4 -180°; C2-C3-N4-C5 84°; C3-N4-C5-O6 3°; N4-C5-C7-C8 17°; C5-C7-C8-C9 -93°	0.19